Conformers of COC(=O)CC(=O)Nc1cccc(SC)c1, computed (gas phase, atoms numbered as in the SMILES, hydrogens last, machine-learned potential, ±0.1 kcal/mol)

conformer  shape                                                                                                                      relative energy (kcal/mol)
1          C1-O2-C3-O4 0°; O2-C3-C5-C6 140°; C3-C5-C6-O7 -152°; C5-C6-N8-C9 180°; C6-N8-C9-C10 176°; hydrogen bond N8-H···O4 1.93 Å   0.00
2          C1-O2-C3-O4 -1°; O2-C3-C5-C6 153°; C3-C5-C6-O7 -161°; C5-C6-N8-C9 178°; C6-N8-C9-C10 177°; hydrogen bond N8-H···O4 1.90 Å  0.03
3          C1-O2-C3-O4 1°; O2-C3-C5-C6 -148°; C3-C5-C6-O7 157°; C5-C6-N8-C9 -178°; C6-N8-C9-C10 7°; hydrogen bond N8-H···O4 1.91 Å    0.89
4          C1-O2-C3-O4 0°; O2-C3-C5-C6 -179°; C3-C5-C6-O7 179°; C5-C6-N8-C9 -180°; C6-N8-C9-C10 -1°; hydrogen bond N8-H···O4 1.87 Å   1.89
5          C1-O2-C3-O4 -1°; O2-C3-C5-C6 151°; C3-C5-C6-O7 -158°; C5-C6-N8-C9 179°; C6-N8-C9-C10 173°; hydrogen bond N8-H···O4 1.90 Å  2.24